Conformers of CCc1cccc([C@@H](C)[C@@]2([C@H](O)[C@H]3CC[C@H](NC)CC3)CCN2)c1 (computed, isolated molecules, atoms numbered as in the SMILES, hydrogens last, from a machine-learned potential, ±0.004 eV)

conformer: shape | relative energy (eV)
1: C1-C2-C3-C4 90°; C6-C7-C8-C9 -42°; C7-C8-C10-C11 64°; C8-C10-C11-O12 -154°; C10-C11-O12-H38 27°; C11 on C13 equatorial; N17 on C16 equatorial; hydrogen bond O12-H···N23 1.91 Å | 0.000
2: C1-C2-C3-C4 -90°; C6-C7-C8-C9 -31°; C7-C8-C10-C11 -56°; C8-C10-C11-O12 -155°; C10-C11-O12-H38 26°; C11 on C13 equatorial; N17 on C16 equatorial; hydrogen bond O12-H···N23 1.94 Å | 0.022
3: C1-C2-C3-C4 12°; C6-C7-C8-C9 -41°; C7-C8-C10-C11 69°; C8-C10-C11-O12 -153°; C10-C11-O12-H38 26°; C11 on C13 equatorial; N17 on C16 equatorial; hydrogen bond O12-H···N23 1.90 Å | 0.039
4: C1-C2-C3-C4 92°; C6-C7-C8-C9 112°; C7-C8-C10-C11 44°; C8-C10-C11-O12 179°; C10-C11-O12-H38 47°; hydrogen bond O12-H···N23 2.18 Å | 0.133
5: C1-C2-C3-C4 84°; C6-C7-C8-C9 147°; C7-C8-C10-C11 176°; C8-C10-C11-O12 75°; C10-C11-O12-H38 51°; C11 on C13 equatorial; N17 on C16 equatorial | 0.164